Calculated conformers (gas phase, atoms numbered as in the SMILES, hydrogens last, machine-learned potential, ±0.4 kJ/mol)

COC(=O)[C@H]1C[C@H]1c1ccc(C)cc1

conformer	shape	energy above the lowest (kJ/mol)
1	C1-O2-C3-O4 -1°; O2-C3-C5-C6 171°; C6-C7-C8-C9 -38°	0.00
2	C1-O2-C3-O4 -1°; O2-C3-C5-C6 171°; C6-C7-C8-C9 -37°	0.07
3	C1-O2-C3-O4 -2°; O2-C3-C5-C6 174°; C6-C7-C8-C9 141°	0.13
4	C1-O2-C3-O4 6°; O2-C3-C5-C6 -10°; C6-C7-C8-C9 -41°	1.55
5	C1-O2-C3-O4 -171°; O2-C3-C5-C6 -166°; C6-C7-C8-C9 -167°	28.98

COC(=O)[C@H]1C[C@@H]1c1ccc(C)cc1

conformer	shape	energy above the lowest (kJ/mol)
1	C1-O2-C3-O4 0°; O2-C3-C5-C6 148°; C6-C7-C8-C9 36°	0.00
2	C1-O2-C3-O4 0°; O2-C3-C5-C6 151°; C6-C7-C8-C9 53°	0.19
3	C1-O2-C3-O4 0°; O2-C3-C5-C6 150°; C6-C7-C8-C9 63°	0.49
4	C1-O2-C3-O4 0°; O2-C3-C5-C6 -33°; C6-C7-C8-C9 150°	2.47
5	C1-O2-C3-O4 1°; O2-C3-C5-C6 -31°; C6-C7-C8-C9 -124°	5.06

O/N=C(/CCCl)c1cccs1

conformer	shape	energy above the lowest (kJ/mol)
1	H12-O1-N2-C3 -179°; N2-C3-C4-C5 -111°; C3-C4-C5-Cl6 63°; N2-C3-C7-C8 -171°	0.00
2	H12-O1-N2-C3 -180°; N2-C3-C4-C5 0°; C3-C4-C5-Cl6 -180°; N2-C3-C7-C8 -1°	0.68
3	H12-O1-N2-C3 -177°; N2-C3-C4-C5 101°; C3-C4-C5-Cl6 178°; N2-C3-C7-C8 -12°	0.74
4	H12-O1-N2-C3 178°; N2-C3-C4-C5 -112°; C3-C4-C5-Cl6 63°; N2-C3-C7-C8 21°	3.51

CO[C@H]1CCN(F)C(=O)C1

conformer	shape	energy above the lowest (kJ/mol)
1	C1-O2-C3-C4 173°	0.00
2	C1-O2-C3-C4 77°	5.18
3	C1-O2-C3-C4 -66°	14.44
4	C1-O2-C3-C4 68°	20.00
5	C1-O2-C3-C4 169°	22.27